Calculated acidities (isolated molecules, 298.15 K, machine-learned potential, ±2 kJ/mol)

N#CN1CCC(N)C1

ion formed	atom	deprotonation enthalpy (kJ/mol)
N#CN1CCC([NH-])C1	N	1586

NC(=O)C1CCN(F)C1

ion formed	atom	deprotonation enthalpy (kJ/mol)
[NH-]C(=O)C1CCN(F)C1	N	1476
NC(=O)[C-]1CCN(F)C1	C	1542

NC(=O)C1CCN(N)C1

ion formed	atom	deprotonation enthalpy (kJ/mol)
[NH-]C(=O)C1CCN(N)C1	N	1497
NC(=O)[C-]1CCN(N)C1	C	1558
[NH-]N1CCC(C(N)=O)C1	N	1589

NC(=O)C1CCN(S)C1

ion formed	atom	deprotonation enthalpy (kJ/mol)
NC(=O)C1CCN([S-])C1	S	1431
[NH-]C(=O)C1CCN(S)C1	N	1485
NC(=O)[C-]1CCN(S)C1	C	1546

NC(=O)C1CCNC1

ion formed	atom	deprotonation enthalpy (kJ/mol)
[NH-]C(=O)C1CCNC1	N	1509
NC(=O)C1CC[N-]C1	N	1562
NC(=O)[C-]1CCNC1	C	1571

NC(=O)N1CCC(N)C1

ion formed	atom	deprotonation enthalpy (kJ/mol)
[NH-]C(=O)N1CCC(N)C1	N	1508
[NH-]C1CCN(C(N)=O)C1	N	1602

NC(=O)N1CCC(S)C1

ion formed	atom	deprotonation enthalpy (kJ/mol)
NC(=O)N1CCC([S-])C1	S	1429
[NH-]C(=O)N1CCC(S)C1	N	1500

NC(=O)N1CCCC1

ion formed	atom	deprotonation enthalpy (kJ/mol)
[NH-]C(=O)N1CCCC1	N	1523

NC1CCN(C(=O)O)C1

ion formed	atom	deprotonation enthalpy (kJ/mol)
NC1CCN(C(=O)[O-])C1	O	1450
[NH-]C1CCN(C(=O)O)C1	N	1607

NC1CCN(C=O)C1

ion formed	atom	deprotonation enthalpy (kJ/mol)
[NH-]C1CCN(C=O)C1	N	1599

NC1CCN(CO)C1

ion formed	atom	deprotonation enthalpy (kJ/mol)
NC1CCN(C[O-])C1	O	1542
[NH-]C1CCN(CO)C1	N	1631